## Computed conformers (gas phase, atoms numbered as in the SMILES, hydrogens last, ±0.4 kJ/mol)

### CC(=O)N[C@@]12OCCC[C@]1([C@@H](C)c1nnco1)CNCS2

{"conformer": "1", "shape": "C1-C2-N4-C5 -163°; C2-N4-C5-O6 160°; C9-C10-C11-C12 -154°; C10-C11-C13-N14 113°; N4 on C5 equatorial; S21 on C5 axial; C11 on C10 axial; C18 on C10 equatorial; N4 on C5 axial; O6 on C5 equatorial; C9 on C10 axial; C11 on C10 equatorial", "energy_above_the_lowest_kj_per_mol": 0.00}
{"conformer": "2", "shape": "C1-C2-N4-C5 21°; C2-N4-C5-O6 45°; C9-C10-C11-C12 -42°; C10-C11-C13-N14 -94°; N4 on C5 equatorial; S21 on C5 axial; C11 on C10 axial; C18 on C10 equatorial; N4 on C5 axial; O6 on C5 equatorial; C9 on C10 axial; C11 on C10 equatorial", "energy_above_the_lowest_kj_per_mol": 3.96}
{"conformer": "3", "shape": "C1-C2-N4-C5 178°; C2-N4-C5-O6 -174°; C9-C10-C11-C12 -50°; C10-C11-C13-N14 104°; hydrogen bond N19-H···O3 1.97 Å", "energy_above_the_lowest_kj_per_mol": 11.20}
{"conformer": "4", "shape": "C1-C2-N4-C5 19°; C2-N4-C5-O6 46°; C9-C10-C11-C12 -42°; C10-C11-C13-N14 -94°; N4 on C5 equatorial; S21 on C5 axial; C11 on C10 axial; C18 on C10 equatorial; N4 on C5 axial; O6 on C5 equatorial; C9 on C10 axial; C11 on C10 equatorial", "energy_above_the_lowest_kj_per_mol": 14.57}
{"conformer": "5", "shape": "C1-C2-N4-C5 -169°; C2-N4-C5-O6 166°; C9-C10-C11-C12 -54°; C10-C11-C13-N14 -48°; hydrogen bond N19-H···O3 2.01 Å", "energy_above_the_lowest_kj_per_mol": 20.84}

### CC(=O)N[C@@]12OCCC[C@@H]1[C@@H](C(C)C)S[C@@H](N)C[C@@H]2N

{"conformer": "1", "shape": "C1-C2-N4-C5 177°; C2-N4-C5-O6 59°; C10-C11-C12-C13 -169°; S15-C16-N17-H41 -53°; C18-C19-N20-H46 165°", "energy_above_the_lowest_kj_per_mol": 0.00}
{"conformer": "2", "shape": "C1-C2-N4-C5 159°; C2-N4-C5-O6 49°; C10-C11-C12-C13 -165°; S15-C16-N17-H41 -54°; C18-C19-N20-H46 -60°; N4 on C5 axial; C19 on C5 equatorial; C11 on C10 axial", "energy_above_the_lowest_kj_per_mol": 19.07}
{"conformer": "3", "shape": "C1-C2-N4-C5 -158°; C2-N4-C5-O6 173°; C10-C11-C12-C13 -172°; S15-C16-N17-H41 64°; C18-C19-N20-H46 -39°; N4 on C5 axial; C19 on C5 equatorial; C11 on C10 axial", "energy_above_the_lowest_kj_per_mol": 26.85}
{"conformer": "4", "shape": "C1-C2-N4-C5 25°; C2-N4-C5-O6 177°; C10-C11-C12-C13 -173°; S15-C16-N17-H41 -52°; C18-C19-N20-H46 174°; N4 on C5 axial; C19 on C5 equatorial; C11 on C10 axial", "energy_above_the_lowest_kj_per_mol": 27.17}
{"conformer": "5", "shape": "C1-C2-N4-C5 -164°; C2-N4-C5-O6 166°; C10-C11-C12-C13 -55°; S15-C16-N17-H41 -171°; C18-C19-N20-H46 71°", "energy_above_the_lowest_kj_per_mol": 31.92}

### CC(=O)N[C@@]12OCCC[C@@H]1[C@@H](C(C)C)S[C@H](N)C[C@@H]2N

{"conformer": "1", "shape": "C1-C2-N4-C5 -173°; C2-N4-C5-O6 176°; C10-C11-C12-C13 63°; S15-C16-N17-H41 60°; C18-C19-N20-H46 -68°; N4 on C5 axial; C19 on C5 equatorial; C11 on C10 axial", "energy_above_the_lowest_kj_per_mol": 0.00}
{"conformer": "2", "shape": "C1-C2-N4-C5 -177°; C2-N4-C5-O6 30°; C10-C11-C12-C13 64°; S15-C16-N17-H41 -68°; C18-C19-N20-H46 -75°; N4 on C5 axial; C19 on C5 equatorial; C11 on C10 axial", "energy_above_the_lowest_kj_per_mol": 4.69}
{"conformer": "3", "shape": "C1-C2-N4-C5 159°; C2-N4-C5-O6 39°; C10-C11-C12-C13 64°; S15-C16-N17-H41 62°; C18-C19-N20-H46 47°; N4 on C5 axial; C19 on C5 equatorial; C11 on C10 axial", "energy_above_the_lowest_kj_per_mol": 11.89}
{"conformer": "4", "shape": "C1-C2-N4-C5 -175°; C2-N4-C5-O6 60°; C10-C11-C12-C13 -157°; S15-C16-N17-H41 51°; C18-C19-N20-H46 162°; N4 on C5 equatorial; C19 on C5 axial; C11 on C10 equatorial; hydrogen bond N17-H···N20 2.24 Å", "energy_above_the_lowest_kj_per_mol": 16.36}
{"conformer": "5", "shape": "C1-C2-N4-C5 33°; C2-N4-C5-O6 172°; C10-C11-C12-C13 63°; S15-C16-N17-H41 62°; C18-C19-N20-H46 164°; N4 on C5 axial; C19 on C5 equatorial; C11 on C10 axial", "energy_above_the_lowest_kj_per_mol": 20.16}